Relaxed molecules, calculated positions (bohr). Atoms in the order of the SMILES, hydrogens last

{"atoms": ["O", "N", "C", "C", "N", "N", "H", "H", "H", "H", "H"],
 "positions": [[0.638, -3.62, -1.685], [1.161, -1.132, -0.912], [-1.179, 0.327, -0.749], [-0.434, 2.138, 1.336], [1.373, 0.614, 2.854], [2.146, -1.198, 1.595], [1.977, -3.993, -2.853], [-1.58, 1.229, -2.545], [-2.738, -0.91, -0.199], [-1.962, 2.78, 2.541], [0.596, 3.771, 0.615]]}

Bonds of each atom but hydrogen, with their lengths:
O1: N2 2.657, H7 1.816
N2: O1 2.657, C3 2.762, N6 2.694
C3: N2 2.762, C4 2.860, H8 2.049, H9 2.065
C4: C3 2.860, N5 2.809, H10 2.049, H11 2.061
N5: C4 2.809, N6 2.338
N6: N2 2.694, N5 2.338

Double bond: N5=N6

SMILES: ON1CCN=N1


{"atoms": ["N", "C", "C", "C", "C", "C", "C", "C", "C", "C", "N", "O", "O", "C", "C", "H", "H", "H", "H", "H", "H", "H", "H"],
 "positions": [[-2.506, -10.527, -1.967], [-1.097, -9.037, -1.195], [0.642, -7.203, -0.251], [0.264, -4.702, -0.531], [-1.869, -3.625, -1.861], [-2.415, -1.142, -2.023], [-1.098, 0.948, -0.76], [-0.692, 3.197, -2.092], [0.546, 5.221, -0.983], [1.342, 4.985, 1.502], [2.646, 7.122, 2.697], [2.998, 9.01, 1.414], [3.301, 6.878, 4.897], [0.925, 2.813, 2.903], [-0.304, 0.799, 1.757], [2.295, -7.921, 0.706], [1.678, -3.438, 0.233], [-3.069, -4.938, -2.872], [-3.967, -0.597, -3.244], [-1.336, 3.347, -4.027], [0.893, 6.956, -1.994], [1.534, 2.734, 4.845], [-0.707, -0.879, 2.848]]}

Bonds of each atom but hydrogen, with their lengths:
N1: C2 2.191
C2: N1 2.191, C3 2.698
C3: C2 2.698, C4 2.545, H16 2.041
C4: C3 2.545, C5 2.735, H17 2.045
C5: C4 2.735, C6 2.547, H18 2.046
C6: C5 2.547, C7 2.774, H19 2.049
C7: C6 2.774, C8 2.645, C15 2.643
C8: C7 2.645, C9 2.619, H20 2.045
C9: C8 2.619, C10 2.620, H21 2.038
C10: C9 2.620, N11 2.774, C14 2.618
N11: C10 2.774, O12 2.310, O13 2.308
O12: N11 2.310
O13: N11 2.308
C14: C10 2.618, C15 2.623, H22 2.037
C15: C7 2.643, C14 2.623, H23 2.042

Double bonds: C3=C4, C5=C6, N11=O12
Triple bond: N1#C2
Aromatic bonds: C7:C8, C7:C15, C8:C9, C9:C10, C10:C14, C14:C15

SMILES: N#C/C=C\C=C/c1ccc([N+](=O)[O-])cc1


{"atoms": ["N", "C", "C", "C", "C", "C", "C", "C", "C", "C", "C", "C", "C", "H", "H", "H", "H", "H", "H", "H", "H", "H", "H", "H"],
 "positions": [[3.043, -1.782, -7.679], [2.828, 0.117, -6.622], [2.508, 2.507, -5.259], [-0.252, 3.187, -4.973], [-1.38, 3.122, -2.775], [-2.404, 2.919, -0.536], [-3.496, 0.471, 0.447], [-1.62, -0.881, 2.116], [-1.787, -0.76, 4.739], [0.0, -1.962, 6.252], [1.971, -3.298, 5.149], [2.15, -3.433, 2.528], [0.368, -2.228, 1.025], [3.517, 3.978, -6.292], [3.38, 2.32, -3.405], [-1.282, 3.703, -6.665], [-2.384, 4.533, 0.727], [-5.218, 0.863, 1.506], [-3.997, -0.731, -1.148], [-3.327, 0.27, 5.604], [-0.155, -1.855, 8.286], [3.355, -4.238, 6.322], [3.671, -4.482, 1.659], [0.51, -2.34, -1.014]]}

Bonds of each atom but hydrogen, with their lengths:
N1: C2 2.184
C2: N1 2.184, C3 2.770
C3: C2 2.770, C4 2.857, H14 2.061, H15 2.057
C4: C3 2.857, C5 2.471, H16 2.047
C5: C4 2.471, C6 2.470
C6: C5 2.470, C7 2.855, H17 2.050
C7: C6 2.855, C8 2.852, H18 2.059, H19 2.059
C8: C7 2.852, C9 2.631, C13 2.638
C9: C8 2.631, C10 2.632, H20 2.045
C10: C9 2.632, C11 2.624, H21 2.043
C11: C10 2.624, C12 2.631, H22 2.043
C12: C11 2.631, C13 2.624, H23 2.042
C13: C8 2.638, C12 2.624, H24 2.047

Double bonds: C4=C5, C5=C6
Triple bond: N1#C2
Aromatic bonds: C8:C9, C8:C13, C9:C10, C10:C11, C11:C12, C12:C13

SMILES: N#CCC=C=CCc1ccccc1